Distorted molecules: calculated positions (bohr) and forces (hartree/bohr, ±0.00018); atoms in the order of the SMILES, hydrogens last

CC(=O)C1CC1:

Energy above the relaxed shape: 0.0085 hartree

atom x y z Fx Fy Fz
C1 -1.526 -0.560 -3.780 0.0034 -0.0124 0.0112
C2 -1.421 0.413 -1.068 0.0655 -0.0427 -0.0366
O3 -2.921 1.775 -0.201 -0.0565 0.0452 0.0294
C4 0.876 -0.392 0.418 0.0116 -0.0142 -0.0220
C5 1.920 1.462 2.340 -0.0357 0.0078 -0.0115
C6 0.457 -0.824 3.138 -0.0056 0.0212 0.0212
H7 -3.226 0.084 -4.686 -0.0053 0.0036 -0.0041
H8 -1.518 -2.648 -3.736 0.0008 0.0087 -0.0011
H9 0.152 0.042 -4.822 -0.0020 0.0002 0.0018
H10 2.249 -1.648 -0.560 -0.0133 0.0119 0.0080
H11 3.870 1.530 2.579 0.0290 -0.0024 0.0039
H12 0.965 3.290 2.368 0.0017 -0.0080 0.0017
H13 1.483 -2.196 4.162 0.0083 -0.0164 0.0027
H14 -1.392 -0.410 3.902 -0.0018 -0.0026 -0.0046

FC(F)(F)[C@H]1CC[C@@H]([SiH3])CC1:

Energy above the relaxed shape: 0.0121 hartree

atom x y z Fx Fy Fz
F1 -5.190 2.174 4.163 -0.0082 0.0045 0.0080
C2 -3.880 0.056 3.995 0.0242 -0.0138 -0.0242
F3 -5.484 -1.916 3.976 -0.0016 0.0066 0.0050
F4 -2.423 -0.181 6.077 -0.0086 0.0034 -0.0037
C5 -2.259 0.042 1.562 -0.0111 0.0240 0.0291
C6 -0.293 2.229 1.659 -0.0375 -0.0013 -0.0238
C7 0.848 2.540 -1.026 0.0239 -0.0321 0.0324
C8 1.090 -0.141 -2.334 0.0108 0.0350 -0.0033
Si9 3.679 -0.043 -4.744 -0.0034 0.0034 -0.0074
C10 1.382 -2.153 -0.373 0.0136 -0.0430 -0.0160
C11 -0.967 -2.451 1.266 0.0062 -0.0204 -0.0129
H12 -3.617 0.376 0.043 0.0022 0.0008 -0.0003
H13 -1.268 3.964 2.241 0.0052 -0.0025 -0.0012
H14 1.040 1.754 3.073 0.0185 -0.0027 0.0114
H15 -0.258 3.779 -2.103 -0.0172 0.0164 -0.0175
H16 2.699 3.423 -0.742 0.0000 -0.0014 -0.0060
H17 -0.614 -0.406 -3.376 -0.0177 -0.0062 -0.0091
H18 6.100 0.293 -3.459 0.0059 0.0012 0.0032
H19 3.328 2.131 -6.549 -0.0001 -0.0074 0.0064
H20 3.792 -2.433 -6.194 -0.0007 0.0008 -0.0002
H21 1.887 -4.068 -1.282 -0.0100 0.0266 0.0118
H22 3.033 -1.729 0.725 0.0085 0.0044 0.0111
H23 -0.413 -3.275 3.076 -0.0039 0.0015 -0.0005
H24 -2.222 -3.783 0.284 0.0010 0.0022 0.0076